# Bonds broken and formed (computed, isolated molecules, 298.15 K, bond dissociation enthalpies in kcal/mol, from a machine-learned potential, ±0.6 kcal/mol)

NC(=O)c1nccc(-c2ccccc2)n1 + [H][H] → c1ccccc1 + NC(=O)c1ncccn1; broken C-C in NC(=O)c1nccc(-c2ccccc2)n1 115.0, H-H in [H][H] 104.1; formed C-H in c1ccccc1 112.6, C-H in NC(=O)c1ncccn1 106.7; ΔH 219.1 - 219.3 = -0.2 kcal/mol